Reaction enthalpies from bond strengths, computed (gas phase, 298.15 K, bond dissociation enthalpies in kcal/mol, ±0.5 kcal/mol)

CC(=[N+]=[N-])C1CC1 + ClCl (chlorine) → Cl (hydrogen chloride) + CC(=[N+]=[N-])C1(Cl)CC1; broken H-C in CC(=[N+]=[N-])C1CC1 80.7, Cl-Cl in ClCl (chlorine) 57.8; formed H-Cl in Cl (hydrogen chloride) 103.0, C-Cl in CC(=[N+]=[N-])C1(Cl)CC1 65.9; ΔH 138.5 - 168.9 = -30.4 kcal/mol

CC(=[N+]=[N-])[N+](=O)[O-] + ClCl (chlorine) → [N-]=[N+]=C(CCl)[N+](=O)[O-] + Cl (hydrogen chloride); broken C-H in CC(=[N+]=[N-])[N+](=O)[O-] 89.4, Cl-Cl in ClCl (chlorine) 57.8; formed C-Cl in [N-]=[N+]=C(CCl)[N+](=O)[O-] 69.4, H-Cl in Cl (hydrogen chloride) 103.0; ΔH 147.2 - 172.4 = -25.2 kcal/mol